Geometry (calculated, gas phase, Å, at the energy minimum)

22
C6H12FNO2
H -0.5537 3.1549 -2.8194
O -0.2057 1.5451 -1.6590
C 0.0751 -0.3905 -0.3281
H -0.9723 3.3923 -1.0984
C 1.2486 -2.3712 0.7159
H 0.0760 -0.7958 -1.3381
F 1.0955 -3.0770 -0.4786
C -0.2528 2.9706 -1.7950
H -1.3869 -1.8595 0.2151
H -2.0664 -0.3030 -0.2301
C -1.2553 -0.7834 0.3295
H 2.1723 -2.7147 1.1785
C 0.1151 1.1140 -0.4303
O 0.3549 1.8611 0.4888
N -1.2486 -0.4658 1.7535
C 1.2995 -0.8920 0.4363
H 0.4075 -2.6241 1.3583
H 2.1978 -0.6627 -0.1390
H -1.0439 0.5168 1.8910
H 0.7261 3.3992 -1.5975
H 1.3743 -0.3702 1.3896
H -2.1572 -0.6439 2.1572
SMILES: COC(=O)[C@H](CN)CCF

17
C9H6FN
H -1.6906 2.3564 -0.0468
C -0.0049 0.7507 1.1326
H -0.3422 1.6098 1.6963
N 3.0008 -2.9093 2.0538
F -1.7710 0.6972 -2.8717
C 2.2490 -2.1675 1.5780
C 0.8598 -1.4534 -0.3119
H -0.3776 -0.7357 -1.8916
H 1.2431 0.0220 2.7204
C -0.0298 -0.5606 -0.8868
C -1.9856 1.6035 -1.9086
H 1.2015 -2.3143 -0.8674
H -2.6704 2.3772 -2.2189
C 1.3226 -1.2455 0.9890
C -1.4132 1.5465 -0.7081
C 0.8856 -0.1363 1.7137
C -0.4771 0.5593 -0.1719
SMILES: N#Cc1ccc(/C=C\F)cc1

34
C14H13N7
C 1.0208 3.3942 -1.4257
C 1.4474 -1.8216 0.5315
H 0.3991 3.7689 -2.2393
N -1.6698 -2.7606 2.2695
N 1.7573 0.1961 -0.8928
C 0.1709 2.5681 -0.4568
H 1.4567 4.2477 -0.9074
H -1.5972 3.8050 -0.6208
H 0.8172 2.2025 0.3435
H -2.0769 0.5497 1.8582
H 3.2539 -0.6817 0.1138
N -2.0761 0.3036 -2.2918
H -0.5052 4.2453 0.7014
H 3.0044 -3.2283 0.1242
H -1.6900 -1.5776 -2.9736
C -0.9403 3.4113 0.1517
C -1.5880 -0.4146 1.7931
C -0.3605 1.3546 -1.1697
H 1.8288 2.7993 -1.8485
H -3.2055 -1.4973 2.7536
N -0.4067 -0.4563 1.2302
N -0.0166 -0.8595 -1.9855
C 2.1881 -0.7041 -0.1034
C -2.2232 -1.5747 2.3045
H -1.5514 2.8265 0.8383
C -1.2781 -0.7344 -2.4374
C -0.4426 -2.8346 1.6886
C 0.1753 -1.6823 1.1482
N -1.5930 1.3756 -1.6342
C 2.0266 -3.0654 0.5570
N 0.1345 -4.0622 1.6712
C 0.4366 0.1936 -1.3426
H 1.7785 -5.1349 1.1246
C 1.3251 -4.1515 1.1264
SMILES: CC(C)c1nncnc1/N=C\c1ccnc2nccnc12

35
C15H18O2
C 2.9221 -1.6333 -1.1904
O -2.7213 -0.3669 -0.0933
C -0.7755 0.8173 -0.9121
H 0.5911 -0.3928 -2.0477
H -0.0530 -1.6773 0.0075
H 2.8081 1.5931 3.3553
C -1.9320 -0.1577 -0.9792
H -0.9026 1.5251 -2.9996
H 0.8729 1.3628 4.8827
C -1.0476 3.1689 -1.7032
C 0.8219 -0.3496 1.4008
H 1.3604 0.8187 -1.0254
H -1.0708 3.5290 -0.6832
C 1.9458 1.0149 3.0540
C -3.0543 -1.7180 -2.3069
C 1.9269 0.4000 1.8079
C -0.2447 0.1393 3.5170
C -0.2622 -0.4735 2.2674
C 0.8586 0.8854 3.9133
H -0.8317 1.2827 0.0715
C -0.9196 1.8715 -1.9725
H 3.7924 -2.2697 -1.2567
H -4.0074 -1.2076 -2.1966
H 2.7793 0.4931 1.1467
C 0.7924 -0.9793 0.0202
H -1.0958 0.0361 4.1754
H -1.1341 -1.0325 1.9536
C 0.5602 0.0765 -1.0631
H -2.9526 -2.1330 -3.3029
C 2.0379 -1.7939 -0.2069
H 2.8088 -0.8742 -1.9513
H -2.9808 -2.4991 -1.5548
H 2.2137 -2.5683 0.5323
H -1.1317 3.9002 -2.4936
O -1.9750 -0.7879 -2.1660
SMILES: C=C[C@H](C[C@@H](C=C)c1ccccc1)C(=O)OC